Computed conformers (gas phase, atoms numbered as in the SMILES, hydrogens last, from a machine-learned potential, ±0.1 kcal/mol):

O=C(CC1(O)CSC1)c1ccncn1:

conformer	shape	ΔE (kcal/mol)
1	O1-C2-C3-C4 -7°; C2-C3-C4-O5 60°; C3-C4-O5-H17 -59°; O1-C2-C9-C10 1°; hydrogen bond O5-H···O1 2.08 Å	0.00
2	O1-C2-C3-C4 -19°; C2-C3-C4-O5 -62°; C3-C4-O5-H17 174°; O1-C2-C9-C10 5°	3.19
3	O1-C2-C3-C4 71°; C2-C3-C4-O5 58°; C3-C4-O5-H17 -179°; O1-C2-C9-C10 -12°	3.22
4	O1-C2-C3-C4 113°; C2-C3-C4-O5 -39°; C3-C4-O5-H17 -177°; O1-C2-C9-C10 -16°	3.92

O=C(C[C@]1(OC(F)(F)F)N[C@H](CCO)[C@H](O)[C@H]1Cl)c1ncc[nH]1:

conformer	shape	ΔE (kcal/mol)
1	O1-C2-C3-C4 -105°; C2-C3-C4-O5 61°; C3-C4-O5-C6 -110°; C4-O5-C6-F7 -69°; N10-C11-C12-C13 -51°; hydrogen bond N10-H···N20 2.03 Å; hydrogen bond O14-H···O16 2.02 Å	0.00
2	O1-C2-C3-C4 -71°; C2-C3-C4-O5 -46°; C3-C4-O5-C6 -102°; C4-O5-C6-F7 166°; N10-C11-C12-C13 -179°; hydrogen bond O16-H···O14 2.00 Å	1.79
3	O1-C2-C3-C4 -87°; C2-C3-C4-O5 82°; C3-C4-O5-C6 50°; C4-O5-C6-F7 -88°; N10-C11-C12-C13 72°; hydrogen bond O16-H···N20 1.94 Å	2.07
4	O1-C2-C3-C4 -105°; C2-C3-C4-O5 58°; C3-C4-O5-C6 -112°; C4-O5-C6-F7 173°; N10-C11-C12-C13 158°; hydrogen bond N10-H···N20 2.06 Å	2.33
5	O1-C2-C3-C4 -71°; C2-C3-C4-O5 -46°; C3-C4-O5-C6 -104°; C4-O5-C6-F7 51°; N10-C11-C12-C13 -65°; hydrogen bond O16-H···O14 1.80 Å	4.11

O=C(C[C@]1(OC(F)(F)F)N[C@H](CCO)[C@H](O)[C@@H]1Cl)c1ncc[nH]1:

conformer	shape	ΔE (kcal/mol)
1	O1-C2-C3-C4 -100°; C2-C3-C4-O5 61°; C3-C4-O5-C6 -116°; C4-O5-C6-F7 -66°; N10-C11-C12-C13 -65°; hydrogen bond N10-H···N20 2.06 Å; hydrogen bond O14-H···O16 1.88 Å	0.00
2	O1-C2-C3-C4 -95°; C2-C3-C4-O5 50°; C3-C4-O5-C6 79°; C4-O5-C6-F7 -31°; N10-C11-C12-C13 65°; hydrogen bond N10-H···N20 2.14 Å; hydrogen bond O14-H···N10 2.11 Å	0.45
3	O1-C2-C3-C4 -21°; C2-C3-C4-O5 -56°; C3-C4-O5-C6 -50°; C4-O5-C6-F7 77°; N10-C11-C12-C13 163°	0.73
4	O1-C2-C3-C4 -31°; C2-C3-C4-O5 -172°; C3-C4-O5-C6 -145°; C4-O5-C6-F7 -49°; N10-C11-C12-C13 173°; hydrogen bond O14-H···O16 2.03 Å; hydrogen bond O16-H···O1 1.82 Å	0.77
5	O1-C2-C3-C4 19°; C2-C3-C4-O5 63°; C3-C4-O5-C6 39°; C4-O5-C6-F7 -74°; N10-C11-C12-C13 63°; hydrogen bond N10-H···O1 2.14 Å	1.18

O=C(C[C@]1(OC(F)(F)F)N[C@H](CCO)[C@@H](O)[C@H]1Cl)c1ncc[nH]1:

conformer	shape	ΔE (kcal/mol)
1	O1-C2-C3-C4 -85°; C2-C3-C4-O5 -171°; C3-C4-O5-C6 -107°; C4-O5-C6-F7 52°; N10-C11-C12-C13 -54°; hydrogen bond N10-H···O14 2.09 Å; hydrogen bond O14-H···O1 1.98 Å	0.00
2	O1-C2-C3-C4 84°; C2-C3-C4-O5 176°; C3-C4-O5-C6 -52°; C4-O5-C6-F7 -161°; N10-C11-C12-C13 175°	0.07
3	O1-C2-C3-C4 -61°; C2-C3-C4-O5 79°; C3-C4-O5-C6 48°; C4-O5-C6-F7 156°; N10-C11-C12-C13 -43°; hydrogen bond O14-H···N10 2.10 Å	2.14
4	O1-C2-C3-C4 -106°; C2-C3-C4-O5 54°; C3-C4-O5-C6 58°; C4-O5-C6-F7 136°; N10-C11-C12-C13 69°; hydrogen bond N10-H···N20 1.96 Å; hydrogen bond O14-H···N10 2.21 Å	3.21
5	O1-C2-C3-C4 -79°; C2-C3-C4-O5 172°; C3-C4-O5-C6 49°; C4-O5-C6-F7 37°; N10-C11-C12-C13 71°	3.45

O=C(C[C@]1(OC(F)(F)F)N[C@H](CCO)[C@@H](O)[C@@H]1Cl)c1ncc[nH]1:

conformer	shape	ΔE (kcal/mol)
1	O1-C2-C3-C4 -101°; C2-C3-C4-O5 60°; C3-C4-O5-C6 -122°; C4-O5-C6-F7 61°; N10-C11-C12-C13 175°; hydrogen bond N10-H···N20 2.03 Å; hydrogen bond O14-H···O16 1.92 Å	0.00
2	O1-C2-C3-C4 -48°; C2-C3-C4-O5 -47°; C3-C4-O5-C6 -84°; C4-O5-C6-F7 -81°; N10-C11-C12-C13 50°; hydrogen bond O14-H···N10 2.15 Å; hydrogen bond O16-H···O5 2.21 Å	1.71
3	O1-C2-C3-C4 -32°; C2-C3-C4-O5 -50°; C3-C4-O5-C6 -85°; C4-O5-C6-F7 -78°; N10-C11-C12-C13 169°; hydrogen bond O16-H···O5 2.23 Å	1.99
4	O1-C2-C3-C4 15°; C2-C3-C4-O5 60°; C3-C4-O5-C6 47°; C4-O5-C6-F7 44°; N10-C11-C12-C13 -77°; hydrogen bond N10-H···O1 2.21 Å; hydrogen bond O14-H···O16 2.14 Å	2.64
5	O1-C2-C3-C4 -94°; C2-C3-C4-O5 52°; C3-C4-O5-C6 79°; C4-O5-C6-F7 -33°; N10-C11-C12-C13 45°; hydrogen bond N10-H···N20 2.11 Å	3.68

O=C(C[C@]12CC[C@H](C[C@@H]3NCCS3)N[C@H]1OCN2)c1ccnnc1:

conformer	shape	ΔE (kcal/mol)
1	O1-C2-C3-C4 77°; C2-C3-C4-C5 164°; C6-C7-C8-C9 -65°; C7-C8-C9-N10 -159°; O1-C2-C19-C20 -3°; C3 on C4 axial; N18 on C4 equatorial; C8 on C7 equatorial; O16 on C15 axial	0.00
2	O1-C2-C3-C4 -1°; C2-C3-C4-C5 -69°; C6-C7-C8-C9 65°; C7-C8-C9-N10 179°; O1-C2-C19-C20 -2°; C3 on C4 axial; N18 on C4 equatorial; C8 on C7 equatorial; O16 on C15 axial	2.02
3	O1-C2-C3-C4 -3°; C2-C3-C4-C5 -68°; C6-C7-C8-C9 62°; C7-C8-C9-N10 178°; O1-C2-C19-C20 -179°; C3 on C4 axial; N18 on C4 equatorial; C8 on C7 equatorial; O16 on C15 axial	2.37
4	O1-C2-C3-C4 -1°; C2-C3-C4-C5 -69°; C6-C7-C8-C9 179°; C7-C8-C9-N10 -61°; O1-C2-C19-C20 178°; C3 on C4 axial; N18 on C4 equatorial; C8 on C7 equatorial; O16 on C15 axial	2.44
5	O1-C2-C3-C4 -94°; C2-C3-C4-C5 39°; C6-C7-C8-C9 59°; C7-C8-C9-N10 -80°; O1-C2-C19-C20 -159°; C3 on C4 axial; N18 on C4 equatorial; C8 on C7 equatorial; O16 on C15 axial	4.93